## Calculated reaction thermochemistry (isolated molecules, 298.15 K, ±0.02 eV)

reaction: heat of reaction (eV), ΔG (eV)
- CSc1ccc(O)nn1 + nitric acid (O[N+](=O)[O-]) ⇌ CSc1nnc(O)cc1[N+](=O)[O-] + water (O): -0.867, -0.825
- [N-]=[N+]=CCF + methane (C) ⇌ CC=[N+]=[N-] + fluoromethane (CF): 0.292, 0.214
- ethylcyclopentane (CCC1CCCC1) + chlorine (ClCl) ⇌ CCC1(Cl)CCCC1 + hydrogen chloride (Cl): -1.502, -1.448